Electron affinities of radicals (calculated, gas phase, 298.15 K, from a machine-learned potential, ±0.02 eV)

radical	anion	electron affinity (eV)
N#C[CH]C(C[SiH3])C(=O)O	N#C[CH-]C(C[SiH3])C(=O)O	2.160
N#CC[C](C[SiH3])C(=O)O	N#CC[C-](C[SiH3])C(=O)O	2.317
N#C[CH]C(N)C(=O)O	N#C[CH-]C(N)C(=O)O	2.159
N#CC[C](N)C(=O)O	N#CC[C-](N)C(=O)O	1.624
N#C[CH]CC(C(=O)O)C(=O)O	N#C[CH-]CC(C(=O)O)C(=O)O	2.093
N#CCC[C](C(=O)O)C(=O)O	N#CCC[C-](C(=O)O)C(=O)O	3.519
N#CCCC(C([O])=O)C(=O)O	N#CCCC(C(=O)[O-])C(=O)O	4.883
N#C[CH]CC(CCO)C(=O)O	N#C[CH-]CC(CCO)C(=O)O	1.987
N#CCC[C](CCO)C(=O)O	N#CCC[C-](CCO)C(=O)O	2.404
N#CCCC(CC[O])C(=O)O	N#CCCC(CC[O-])C(=O)O	2.517
N#CCCC(CCO)C([O])=O	N#CCCC(CCO)C(=O)[O-]	4.331
N#Cc1ccc([C](CN)C(=O)O)cc1	N#Cc1ccc([C-](CN)C(=O)O)cc1	2.653
N#Cc1ccc(C(CN)C([O])=O)cc1	N#Cc1ccc(C(CN)C(=O)[O-])cc1	4.119
N#Cc1ccc(C[C](C(=O)O)C(F)F)cc1	N#Cc1ccc(C[C-](C(=O)O)C(F)F)cc1	3.013
N#Cc1ccc(CC(C([O])=O)C(F)F)cc1	N#Cc1ccc(CC(C(=O)[O-])C(F)F)cc1	4.366
N#Cc1ccc(C[C](C(=O)O)C2CC2)cc1	N#Cc1ccc(C[C-](C(=O)O)C2CC2)cc1	2.105
N#Cc1ccc(CC(C([O])=O)C2CC2)cc1	N#Cc1ccc(CC(C(=O)[O-])C2CC2)cc1	3.914
NC(=O)[C](Cc1ccco1)C(=O)O	NC(=O)[C-](Cc1ccco1)C(=O)O	2.899
NC(=O)C(Cc1ccco1)C([O])=O	NC(=O)C(Cc1ccco1)C(=O)[O-]	4.192
NC(=O)[CH]C(C(=O)O)C1CO1	NC(=O)[CH-]C(C(=O)O)C1CO1	2.577
NC(=O)C[C](C(=O)O)C1CO1	NC(=O)C[C-](C(=O)O)C1CO1	2.394
NC(=O)CC(C([O])=O)C1CO1	NC(=O)CC(C(=O)[O-])C1CO1	4.282
NC(=O)C[C](Cl)C(=O)O	NC(=O)C[C-](Cl)C(=O)O	2.437
NC(=O)CC(Cl)C([O])=O	NC(=O)CC(Cl)C(=O)[O-]	4.341
NC(CCl)C([O])=O	NC(CCl)C(=O)[O-]	3.892
N[C](CF)C(=O)O	N[C-](CF)C(=O)O	1.549
NC(CF)C([O])=O	NC(CF)C(=O)[O-]	3.818